Calculated tautomers (isolated molecules, 298.15 K, from a machine-learned potential, ±0.03 eV)

| tautomer A | tautomer B | ΔH (A to B) (eV) | ΔG (A to B) (eV) |
| --- | --- | --- | --- |
| NC(C(O)=NCCc1ccccc1)C1CC1 | NC(C(=O)NCCc1ccccc1)C1CC1 | -0.632 | -0.646 |
| NC(=C1CC1)C(O)NCCc1ccccc1 | NC(C(=O)NCCc1ccccc1)C1CC1 | -1.524 | -1.502 |
| NC(=C(O)NCCc1ccccc1)C1CC1 | NC(C(=O)NCCc1ccccc1)C1CC1 | -0.953 | -0.959 |
| N=C(C1CC1)C(O)NCCc1ccccc1 | NC(C(=O)NCCc1ccccc1)C1CC1 | -0.936 | -0.945 |
| NC(C(O)=NCCc1ccccc1)=[N+]([O-])O | NC(C(=O)NCCc1ccccc1)[N+](=O)[O-] | -0.709 | -0.720 |
| NC(=C(O)NCCc1ccccc1)[N+](=O)[O-] | NC(C(=O)NCCc1ccccc1)[N+](=O)[O-] | -0.354 | -0.369 |
| NC(C(O)=NCCc1ccccc1)[N+](=O)[O-] | NC(C(=O)NCCc1ccccc1)[N+](=O)[O-] | -0.576 | -0.591 |
| N=C(C(O)NCCc1ccccc1)[N+](=O)[O-] | NC(C(=O)NCCc1ccccc1)[N+](=O)[O-] | -1.222 | -1.204 |
| NC(=C(O)NCCl)C(F)(F)F | NC(C(=O)NCCl)C(F)(F)F | -0.685 | -0.701 |
| NC(C(O)=NCCl)C(F)(F)F | NC(C(=O)NCCl)C(F)(F)F | -0.606 | -0.612 |
| N=C(C(O)NCCl)C(F)(F)F | NC(C(=O)NCCl)C(F)(F)F | -1.029 | -1.036 |
| NC(=C(O)NCCl)[N+](=O)[O-] | NC(C(=O)NCCl)[N+](=O)[O-] | -0.429 | -0.476 |
| NC(C(=O)NCCl)=[N+]([O-])O | NC(C(=O)NCCl)[N+](=O)[O-] | -0.133 | -0.158 |
| NC(C(O)=NCCl)[N+](=O)[O-] | NC(C(=O)NCCl)[N+](=O)[O-] | -0.614 | -0.626 |
| N=C(C(O)NCCl)[N+](=O)[O-] | NC(C(=O)NCCl)[N+](=O)[O-] | -1.033 | -1.057 |